## Electron affinities of radicals, calculated (isolated molecules, 298.15 K, ±0.02 eV)

radical: anion; electron affinity (eV)
CC(C)(C)C1CC[C](C(=O)O)C1: CC(C)(C)C1CC[C-](C(=O)O)C1; 1.477
NC(=O)[CH]C=CCC(=O)O: NC(=O)[CH-]C=CCC(=O)O; 2.041
CS(=O)(=O)OC1CCC[C](C(=O)O)C1: CS(=O)(=O)OC1CCC[C-](C(=O)O)C1; 2.249
NC(=O)CC=C[CH]C(=O)O: NC(=O)CC=C[CH-]C(=O)O; 2.250
CSc1ccc([O])cn1: CSc1ccc([O-])cn1; 2.408
CC(C)(C)C(O)=CC(=O)[CH]C1CO1: CC(C)(C)C(O)=CC(=O)[CH-]C1CO1; 2.455
O=S(=O)([CH]c1ccccc1)NCBr: O=S(=O)([CH-]c1ccccc1)NCBr; 2.500
[CH2]S(=O)(=O)OC1CCCC(C(=O)O)C1: [CH2-]S(=O)(=O)OC1CCCC(C(=O)O)C1; 2.525
CC(C)(C)C([O])=CC(=O)CC1CO1: CC(C)(C)C([O-])=CC(=O)CC1CO1; 3.131
N#Cc1cccc(Cc2ccccc2)c1[O]: N#Cc1cccc(Cc2ccccc2)c1[O-]; 3.142
O=C([N]C1OOC2CCCCC21)c1cc2c(nn1)CCCC2: O=C([N-]C1OOC2CCCCC21)c1cc2c(nn1)CCCC2; 3.387
CC(C)(C)C1CCC(C([O])=O)C1: CC(C)(C)C1CCC(C(=O)[O-])C1; 3.467
[NH]C(=O)CC=CCC(=O)O: [NH-]C(=O)CC=CCC(=O)O; 3.646
CS(=O)(=O)OC1CCCC(C([O])=O)C1: CS(=O)(=O)OC1CCCC(C(=O)[O-])C1; 4.059
NC(=O)CC=CCC([O])=O: NC(=O)CC=CCC(=O)[O-]; 4.134